**Enthalpies of isomers (computed, gas phase, 298.15 K, ±0.2 kcal/mol)**

C4H10N2

| isomer | relative enthalpy (kcal/mol) |
| --- | --- |
| CC/N=C/CN | 0.0 |
| CC/N=C\CN | 5.0 |

C11H13ClO

| isomer | relative enthalpy (kcal/mol) |
| --- | --- |
| Cl[C@H](CCc1ccccc1)[C@@H]1CO1 | 0.0 |
| Cl[C@H](CCc1ccccc1)[C@H]1CO1 | 0.8 |